## Bonds broken and formed (computed, isolated molecules, 298.15 K, bond dissociation enthalpies in kJ/mol, ±2 kJ/mol)

N#CCC1CC=CCC1 + OO -> OCC1CC=CCC1 + N#CO: ΔH -166.1 kJ/mol
  broken: C-C in N#CCC1CC=CCC1 510.2, O-O in OO 209.5
  formed: C-O in OCC1CC=CCC1 393.9, C-O in N#CO 491.9

NCC1CCNC1 + [H][H] -> C1CCNC1 + CN: ΔH -26.3 kJ/mol
  broken: C-C in NCC1CCNC1 333.1, H-H in [H][H] 435.4
  formed: C-H in C1CCNC1 407.0, C-H in CN 387.8

CC(C)CC(=O)N(C)C + N -> CC(C)CN + CN(C)C=O: ΔH 52.0 kJ/mol
  broken: C-C in CC(C)CC(=O)N(C)C 356.1, N-H in N 448.6
  formed: C-N in CC(C)CN 358.1, C-H in CN(C)C=O 394.6